**Bonds broken and formed, calculated (isolated molecules, 298.15 K, bond dissociation enthalpies in kJ/mol, ±2 kJ/mol)**

c1cc(C2CC2)on1 + water (O) -> Oc1cc(C2CC2)on1 + hydrogen ([H][H])
Broken: C-H in c1cc(C2CC2)on1 483.5, O-H in water (O) 496.4
Formed: C-O in Oc1cc(C2CC2)on1 486.0, H-H in hydrogen ([H][H]) 435.4
ΔH = 979.9 - 921.4 = 58.5 kJ/mol

CC(C)C(C)CC(N)=O + methane (C) -> CC(C)C(C)(C)CC(N)=O + hydrogen ([H][H])
Broken: C-H in CC(C)C(C)CC(N)=O 403.1, C-H in methane (C) 438.0
Formed: C-C in CC(C)C(C)(C)CC(N)=O 353.2, H-H in hydrogen ([H][H]) 435.4
ΔH = 841.1 - 788.6 = 52.5 kJ/mol

BrC1COOC1 + water (O) -> OC1COOC1 + hydrogen bromide (Br)
Broken: C-Br in BrC1COOC1 289.0, O-H in water (O) 496.4
Formed: C-O in OC1COOC1 398.7, Br-H in hydrogen bromide (Br) 364.7
ΔH = 785.4 - 763.4 = 22.0 kJ/mol

[N-]=[N+]=CCC(O)CCO + chloromethane (CCl) -> methane (C) + [N-]=[N+]=CCC(O)C(Cl)CO
Broken: H-C in [N-]=[N+]=CCC(O)CCO 424.7, C-Cl in chloromethane (CCl) 349.7
Formed: H-C in methane (C) 438.0, C-Cl in [N-]=[N+]=CCC(O)C(Cl)CO 358.9
ΔH = 774.4 - 796.9 = -22.5 kJ/mol